**Conformers, computed (isolated molecules, atoms numbered as in the SMILES, hydrogens last, ±0.1 kcal/mol)**

**O=S(=O)([C@H]1C[C@@H]2CCCC[C@@H]2C1)[C@H]1NCCCS1**

conformer,shape,ΔE (kcal/mol)
1,O1-S2-C4-C5 51°; O1-S2-C13-N14 41°; C5 on C6 equatorial; C12 on C11 axial; S2 on C13 axial,0.00
2,O1-S2-C4-C5 -81°; O1-S2-C13-N14 -61°; C5 on C6 equatorial; C12 on C11 axial; S2 on C13 axial,1.31
3,O1-S2-C4-C5 -172°; O1-S2-C13-N14 176°,3.24
4,O1-S2-C4-C5 48°; O1-S2-C13-N14 29°,5.61
5,O1-S2-C4-C5 -45°; O1-S2-C13-N14 46°,6.40

**C#CC[C@H]1CO1**

conformer,shape,ΔE (kcal/mol)
1,C2-C3-C4-C5 95°,0.00
2,C2-C3-C4-C5 -150°,0.71

**N[C@H](O)C(=O)NC[C@H]1CO1**

conformer,shape,ΔE (kcal/mol)
1,H11-N1-C2-O3 49°; N1-C2-O3-H14 -140°; N1-C2-C4-O5 147°; C2-C4-N6-C7 -176°; C4-N6-C7-C8 120°; hydrogen bond O3-H···O5 2.01 Å,0.00
2,H11-N1-C2-O3 -68°; N1-C2-O3-H14 -140°; N1-C2-C4-O5 146°; C2-C4-N6-C7 177°; C4-N6-C7-C8 -86°; hydrogen bond O3-H···O5 2.01 Å,0.02
3,H11-N1-C2-O3 -68°; N1-C2-O3-H14 -140°; N1-C2-C4-O5 146°; C2-C4-N6-C7 -179°; C4-N6-C7-C8 -84°; hydrogen bond O3-H···O5 2.01 Å,0.66
4,H11-N1-C2-O3 49°; N1-C2-O3-H14 -141°; N1-C2-C4-O5 148°; C2-C4-N6-C7 -176°; C4-N6-C7-C8 86°; hydrogen bond O3-H···O5 2.03 Å,1.32

**CO[C@](O)(C[C@H]1CO1)SC**

conformer,shape,ΔE (kcal/mol)
1,C1-O2-C3-O4 -46°; O2-C3-O4-H14 -85°; O2-C3-C5-C6 70°; C3-C5-C6-C7 -32°; O2-C3-S9-C10 -165°; hydrogen bond O4-H···O8 1.82 Å,0.00
2,C1-O2-C3-O4 -48°; O2-C3-O4-H14 -146°; O2-C3-C5-C6 -176°; C3-C5-C6-C7 -128°; O2-C3-S9-C10 -147°; hydrogen bond O4-H···O8 1.93 Å,0.12
3,C1-O2-C3-O4 -52°; O2-C3-O4-H14 81°; O2-C3-C5-C6 -180°; C3-C5-C6-C7 99°; O2-C3-S9-C10 44°,1.51
4,C1-O2-C3-O4 48°; O2-C3-O4-H14 -159°; O2-C3-C5-C6 -175°; C3-C5-C6-C7 -129°; O2-C3-S9-C10 -61°; hydrogen bond O4-H···O8 1.94 Å,1.83
5,C1-O2-C3-O4 60°; O2-C3-O4-H14 66°; O2-C3-C5-C6 -59°; C3-C5-C6-C7 -166°; O2-C3-S9-C10 176°,1.94

**CO[C@](O)(C[C@@H]1CO1)SC**

conformer,shape,ΔE (kcal/mol)
1,C1-O2-C3-O4 -50°; O2-C3-O4-H14 -85°; O2-C3-C5-C6 56°; C3-C5-C6-C7 131°; O2-C3-S9-C10 46°; hydrogen bond O4-H···O8 1.94 Å,0.00
2,C1-O2-C3-O4 -46°; O2-C3-O4-H14 -88°; O2-C3-C5-C6 60°; C3-C5-C6-C7 132°; O2-C3-S9-C10 -165°; hydrogen bond O4-H···O8 1.92 Å,0.90
3,C1-O2-C3-O4 -53°; O2-C3-O4-H14 84°; O2-C3-C5-C6 -170°; C3-C5-C6-C7 163°; O2-C3-S9-C10 55°,2.34
4,C1-O2-C3-O4 -178°; O2-C3-O4-H14 -76°; O2-C3-C5-C6 50°; C3-C5-C6-C7 131°; O2-C3-S9-C10 -59°; hydrogen bond O4-H···O8 2.00 Å,3.18
5,C1-O2-C3-O4 63°; O2-C3-O4-H14 62°; O2-C3-C5-C6 -52°; C3-C5-C6-C7 -103°; O2-C3-S9-C10 -177°,3.39

**C[C@H]1CC[C@H](OC(F)(F)F)[C@@H](Cl)[C@H](C#CNC(=O)CB(O)O)S1**

conformer,shape,ΔE (kcal/mol)
1,C4-C5-O6-C7 98°; C5-O6-C7-F8 -55°; C15-N16-C17-O18 0°; N16-C17-C19-B20 -141°; C17-C19-B20-O21 158°; hydrogen bond O22-H···O18 1.92 Å,0.00
2,C4-C5-O6-C7 98°; C5-O6-C7-F8 64°; C15-N16-C17-O18 0°; N16-C17-C19-B20 -141°; C17-C19-B20-O21 -24°; hydrogen bond O21-H···O18 1.92 Å,2.53
3,C4-C5-O6-C7 99°; C5-O6-C7-F8 -60°; C15-N16-C17-O18 -179°; N16-C17-C19-B20 -76°; C17-C19-B20-O21 -59°,4.88
4,C4-C5-O6-C7 135°; C5-O6-C7-F8 57°; C15-N16-C17-O18 -2°; N16-C17-C19-B20 -136°; C17-C19-B20-O21 157°; hydrogen bond O22-H···O18 1.93 Å,4.94
5,C4-C5-O6-C7 137°; C5-O6-C7-F8 174°; C15-N16-C17-O18 -1°; N16-C17-C19-B20 143°; C17-C19-B20-O21 -159°; hydrogen bond O22-H···O18 1.91 Å,6.20